**Conformers, computed (isolated molecules, atoms numbered as in the SMILES, hydrogens last, machine-learned potential, ±0.1 kcal/mol)**

CC(=O)N[C@@H]1CC(=O)N(F)C1:

conformer: shape | ΔE (kcal/mol)
- 1: C1-C2-N4-C5 174°; C2-N4-C5-C6 -82° | 0.00
- 2: C1-C2-N4-C5 179°; C2-N4-C5-C6 -168° | 0.57
- 3: C1-C2-N4-C5 -178°; C2-N4-C5-C6 58° | 0.79
- 4: C1-C2-N4-C5 10°; C2-N4-C5-C6 -152° | 3.74
- 5: C1-C2-N4-C5 10°; C2-N4-C5-C6 60° | 6.85

CC(=O)N[C@@H]1CC(=O)N(N(C)C)C1:

- 1: C1-C2-N4-C5 -179°; C2-N4-C5-C6 -172°; C7-N9-N10-C11 58° | 0.00
- 2: C1-C2-N4-C5 174°; C2-N4-C5-C6 -80°; C7-N9-N10-C11 55° | 0.64
- 3: C1-C2-N4-C5 178°; C2-N4-C5-C6 -168°; C7-N9-N10-C11 -58° | 0.74
- 4: C1-C2-N4-C5 176°; C2-N4-C5-C6 -82°; C7-N9-N10-C11 69° | 1.36
- 5: C1-C2-N4-C5 -178°; C2-N4-C5-C6 -175°; C7-N9-N10-C11 105° | 2.34

CC(=O)N[C@@H]1CC(=O)N(NC(C)=O)C1:

- 1: C1-C2-N4-C5 -179°; C2-N4-C5-C6 -171°; C7-N9-N10-C11 61°; N9-N10-C11-C12 -165° | 0.00
- 2: C1-C2-N4-C5 -176°; C2-N4-C5-C6 -167°; C7-N9-N10-C11 -62°; N9-N10-C11-C12 167° | 0.33
- 3: C1-C2-N4-C5 174°; C2-N4-C5-C6 -84°; C7-N9-N10-C11 -61°; N9-N10-C11-C12 164° | 0.65
- 4: C1-C2-N4-C5 179°; C2-N4-C5-C6 59°; C7-N9-N10-C11 129°; N9-N10-C11-C12 -167° | 1.44

CC(=O)NN1C[C@@H](C(C)(C)C)CC1=O:

- 1: C1-C2-N4-N5 -165°; C2-N4-N5-C6 -83°; C6-C7-C8-C9 -176° | 0.00
- 2: C1-C2-N4-N5 -167°; C2-N4-N5-C6 -78°; C6-C7-C8-C9 59° | 0.58
- 3: C1-C2-N4-N5 167°; C2-N4-N5-C6 78°; C6-C7-C8-C9 62° | 0.64
- 4: C1-C2-N4-N5 167°; C2-N4-N5-C6 80°; C6-C7-C8-C9 -177° | 0.83
- 5: C1-C2-N4-N5 165°; C2-N4-N5-C6 84°; C6-C7-C8-C9 59° | 1.05

CC(=O)NN1C[C@@H](C(C)=O)CC1=O:

- 1: C1-C2-N4-N5 165°; C2-N4-N5-C6 86°; C6-C7-C8-C9 -168° | 0.00
- 2: C1-C2-N4-N5 -169°; C2-N4-N5-C6 -80°; C6-C7-C8-C9 55° | 0.13
- 3: C1-C2-N4-N5 167°; C2-N4-N5-C6 77°; C6-C7-C8-C9 -71° | 0.18
- 4: C1-C2-N4-N5 -169°; C2-N4-N5-C6 -83°; C6-C7-C8-C9 175° | 0.25

CC(=O)NN1C[C@@H](C(F)(F)F)CC1=O:

- 1: C1-C2-N4-N5 -166°; C2-N4-N5-C6 -83°; C6-C7-C8-F9 -59° | 0.00
- 2: C1-C2-N4-N5 169°; C2-N4-N5-C6 82°; C6-C7-C8-F9 179° | 0.13
- 3: C1-C2-N4-N5 167°; C2-N4-N5-C6 78°; C6-C7-C8-F9 -59° | 0.54
- 4: C1-C2-N4-N5 165°; C2-N4-N5-C6 83°; C6-C7-C8-F9 -59° | 0.60
- 5: C1-C2-N4-N5 -167°; C2-N4-N5-C6 -75°; C6-C7-C8-F9 180° | 1.62